## Isomers, calculated (gas phase, 298.15 K)

### C6H12O4 (±0.009 eV)

isomer	enthalpy above the lowest of these (eV)
CC[C@H](O)[C@H](O)CC(=O)O	0.004
CC[C@H](O)[C@@H](O)CC(=O)O	0.000

### C8H16F2N2O2 (±0.01 eV)

isomer	enthalpy above the lowest of these (eV)
CO[C@H]1CO[C@H](N(C)C)N[C@H]1C(F)F	0.086
CO[C@H]1CO[C@H](N(C)C)N[C@@H]1C(F)F	0.000
CO[C@H]1CO[C@@H](N(C)C)N[C@@H]1C(F)F	0.144
CO[C@H]1CO[C@@H](N(C)C)N[C@H]1C(F)F	0.033

### C7H5BrO3 (±0.02 eV)

isomer	enthalpy above the lowest of these (eV)
O=C(O)c1cc(O)cc(Br)c1	0.000
O=C(Br)CC(=O)c1ccco1	1.328

### C15H15N3O4S (±0.04 eV)

isomer	enthalpy above the lowest of these (eV)
CS(=O)(=O)c1cc(N)c(O)cc1CCc1ccc2nonc2c1	1.411
CC(=O)NC(=O)[C@H]1C[C@H]1/N=C/c1ccc(C#N)cc1S(C)(=O)=O	0.000

### C12H11F3O2 (±0.012 eV)

isomer	enthalpy above the lowest of these (eV)
C=CO[C@H](/C=C\O)c1ccc(C(F)(F)F)cc1	0.000
C=CO[C@H](/C=C/O)c1ccc(C(F)(F)F)cc1	0.059

### C8H14F2Si (±0.009 eV)

isomer	enthalpy above the lowest of these (eV)
C[Si](C)(C)/C=C/C=C\C(F)F	0.088
C[Si](C)(C)/C=C/C=C/C(F)F	0.000
C[Si](C)(C)/C=C\C=C\C(F)F	0.086
C[Si](C)(C)/C=C\C=C/C(F)F	0.180

### C15H28N2OS (±0.04 eV)

isomer	enthalpy above the lowest of these (eV)
C1C[C@H]2C[C@@H](CN[C@H]3CCOCSC3)CC[C@@H]2CN1	0.000
C1C[C@H]2CCNC[C@H](CO[C@@H]3CCCNCS3)[C@@H]2C1	0.371
NC[C@H]1CNC[C@H](/C=C\[C@@H]2CCCCCO2)CSC1	1.021
O=C(C[C@H]1CCCCNCC1)[C@@H]1CCCNCSC1	0.413
ON[C@H]1CC[C@H]2CCN[C@@H]3CCCCS[C@@H]3[C@@H]2CC1	1.324

### C7H13NO (±0.018 eV)

isomer	enthalpy above the lowest of these (eV)
CC[C@H]1CCN(C=O)C1	0.000
CCNC(=O)CC1CC1	0.579
CC(=O)[C@H]1C[C@@H]1N(C)C	1.392